# Effects of one substituent (calculated, isolated molecules, 298.15 K, ±2 kJ/mol)

## Bond dissociation enthalpy

substituent: molecule | product | bond dissociation enthalpy (kJ/mol)
H: C=CC(OC(C)=O)c1ccc(Cl)cc1 | C=C[CH]c1ccc(Cl)cc1 + CC([O])=O | 280
methyl: C=CC(OC(=O)CC)c1ccc(Cl)cc1 | C=C[CH]c1ccc(Cl)cc1 + CCC([O])=O | 282
tert-butyl: C=CC(OC(=O)CC(C)(C)C)c1ccc(Cl)cc1 | C=C[CH]c1ccc(Cl)cc1 + CC(C)(C)CC([O])=O | 284
ethynyl: C#CCC(=O)OC(C=C)c1ccc(Cl)cc1 | C#CCC([O])=O + C=C[CH]c1ccc(Cl)cc1 | 284
bromo: C=CC(OC(=O)CBr)c1ccc(Cl)cc1 | C=C[CH]c1ccc(Cl)cc1 + [O]C(=O)CBr | 285
2-hydroxyethyl: C=CC(OC(=O)CCCO)c1ccc(Cl)cc1 | C=C[CH]c1ccc(Cl)cc1 + [O]C(=O)CCCO | 287
trifluoromethyl: C=CC(OC(=O)CC(F)(F)F)c1ccc(Cl)cc1 | C=C[CH]c1ccc(Cl)cc1 + [O]C(=O)CC(F)(F)F | 290
acetyl: C=CC(OC(=O)CC(C)=O)c1ccc(Cl)cc1 | C=C[CH]c1ccc(Cl)cc1 + CC(=O)CC([O])=O | 291

tert-butyl: CC(C)(C)c1cc2cccc(C=O)c2[nH]1 | CC(C)(C)c1[c]c2cccc(C=O)c2[nH]1 + [H] | 500
phenyl: O=Cc1cccc2cc(-c3ccccc3)[nH]c12 | O=Cc1cccc2[c]c(-c3ccccc3)[nH]c12 + [H] | 501
ethyl: CCc1cc2cccc(C=O)c2[nH]1 | CCc1[c]c2cccc(C=O)c2[nH]1 + [H] | 501
acetyl: CC(=O)c1cc2cccc(C=O)c2[nH]1 | CC(=O)c1[c]c2cccc(C=O)c2[nH]1 + [H] | 502
cyclopropyl: O=Cc1cccc2cc(C3CC3)[nH]c12 | O=Cc1cccc2[c]c(C3CC3)[nH]c12 + [H] | 502
isopropyl: CC(C)c1cc2cccc(C=O)c2[nH]1 | CC(C)c1[c]c2cccc(C=O)c2[nH]1 + [H] | 502
aminomethyl: NCc1cc2cccc(C=O)c2[nH]1 | NCc1[c]c2cccc(C=O)c2[nH]1 + [H] | 502
benzyl: O=Cc1cccc2cc(Cc3ccccc3)[nH]c12 | O=Cc1cccc2[c]c(Cc3ccccc3)[nH]c12 + [H] | 502
methyl: Cc1cc2cccc(C=O)c2[nH]1 | Cc1[c]c2cccc(C=O)c2[nH]1 + [H] | 502
hydroxymethyl: O=Cc1cccc2cc(CO)[nH]c12 | O=Cc1cccc2[c]c(CO)[nH]c12 + [H] | 502
H: O=Cc1cccc2cc[nH]c12 | O=Cc1cccc2[c]c[nH]c12 + [H] | 503
vinyl: C=Cc1cc2cccc(C=O)c2[nH]1 | C=Cc1[c]c2cccc(C=O)c2[nH]1 + [H] | 503
dimethylamino: CN(C)c1cc2cccc(C=O)c2[nH]1 | CN(C)c1[c]c2cccc(C=O)c2[nH]1 + [H] | 503
methylthio: CSc1cc2cccc(C=O)c2[nH]1 | CSc1[c]c2cccc(C=O)c2[nH]1 + [H] | 503
formyl: O=Cc1cc2cccc(C=O)c2[nH]1 | O=Cc1[c]c2cccc(C=O)c2[nH]1 + [H] | 504
amino: Nc1cc2cccc(C=O)c2[nH]1 | Nc1[c]c2cccc(C=O)c2[nH]1 + [H] | 505
mercapto: O=Cc1cccc2cc(S)[nH]c12 | O=Cc1cccc2[c]c(S)[nH]c12 + [H] | 505
acetamido: CC(=O)Nc1cc2cccc(C=O)c2[nH]1 | CC(=O)Nc1[c]c2cccc(C=O)c2[nH]1 + [H] | 505
acetoxy: CC(=O)Oc1cc2cccc(C=O)c2[nH]1 | CC(=O)Oc1[c]c2cccc(C=O)c2[nH]1 + [H] | 505
methoxy: COc1cc2cccc(C=O)c2[nH]1 | COc1[c]c2cccc(C=O)c2[nH]1 + [H] | 505
ethynyl: C#Cc1cc2cccc(C=O)c2[nH]1 | C#Cc1[c]c2cccc(C=O)c2[nH]1 + [H] | 505
methoxycarbonyl: COC(=O)c1cc2cccc(C=O)c2[nH]1 | COC(=O)c1[c]c2cccc(C=O)c2[nH]1 + [H] | 506
hydroxy: O=Cc1cccc2cc(O)[nH]c12 | O=Cc1cccc2[c]c(O)[nH]c12 + [H] | 506
carboxy: O=Cc1cccc2cc(C(=O)O)[nH]c12 | O=Cc1cccc2[c]c(C(=O)O)[nH]c12 + [H] | 506
trifluoromethyl: O=Cc1cccc2cc(C(F)(F)F)[nH]c12 | O=Cc1cccc2[c]c(C(F)(F)F)[nH]c12 + [H] | 506
cyano: N#Cc1cc2cccc(C=O)c2[nH]1 | N#Cc1[c]c2cccc(C=O)c2[nH]1 + [H] | 507
bromo: O=Cc1cccc2cc(Br)[nH]c12 | O=Cc1cccc2[c]c(Br)[nH]c12 + [H] | 507
chloro: O=Cc1cccc2cc(Cl)[nH]c12 | O=Cc1cccc2[c]c(Cl)[nH]c12 + [H] | 508
methylsulfonyl: CS(=O)(=O)c1cc2cccc(C=O)c2[nH]1 | CS(=O)(=O)c1[c]c2cccc(C=O)c2[nH]1 + [H] | 508
fluoro: O=Cc1cccc2cc(F)[nH]c12 | O=Cc1cccc2[c]c(F)[nH]c12 + [H] | 510
nitro: O=Cc1cccc2cc([N+](=O)[O-])[nH]c12 | O=Cc1cccc2[c]c([N+](=O)[O-])[nH]c12 + [H] | 511

## Proton affinity

substituent: molecule | product | proton affinity (kJ/mol)
4-cyanophenyl: C=CCC(N)(C#N)c1ccc(C#N)cc1 | C=CCC(N)(C#[NH+])c1ccc(C#N)cc1 | 792
4-(trifluoromethyl)phenyl: C=CCC(N)(C#N)c1ccc(C(F)(F)F)cc1 | C=CCC(N)(C#[NH+])c1ccc(C(F)(F)F)cc1 | 797
H: C=CCC(N)C#N | C=CCC(N)C#[NH+] | 800
isopropenyl: C=CCC(N)(C#N)C(=C)C | C=CCC(N)(C#[NH+])C(=C)C | 808
methyl: C=CCC(C)(N)C#N | C=CCC(C)(N)C#[NH+] | 809
dihydroxyboryl: C=CCC(N)(C#N)B(O)O | C=CCC(N)(C#[NH+])B(O)O | 823